**Enthalpies of isomers, computed (gas phase, 298.15 K)**

C16H22BN5O2 (±4 kJ/mol):

isomer: enthalpy above the lowest of these (kJ/mol)
C=C[C@@H]1C[C@@H]2[C@H](C=C)[C@@H](C#N)N[C@]2([C@H](CB(O)O)n2cnnc2)C1: 0
COB(O)c1ccc(/N=N/C2CCCCC2)c(Cn2nccn2)c1: 22

C11H18BrNO (±1 kJ/mol):

O=C([C@@H]1CCC[C@H](Br)C1)[C@H]1CCNC1: 8
O=C([C@@H]1CCNC1)[C@@H]1CCC[C@H](Br)C1: 8
O=C([C@@H]1CCNC1)[C@@H]1CCC[C@@H](Br)C1: 6
O=C([C@@H]1CCC[C@@H](Br)C1)[C@H]1CCNC1: 0

C8H12O2 (±0.8 kJ/mol):

C#C[C@@H]1CCC[C@@H](OC)O1: 0
C#C[C@@H]1CCC[C@H](OC)O1: 6

C7H11NS (±0.8 kJ/mol):

CS[C@@H]1CC[C@@H]1CC#N: 4
CS[C@@H]1CC[C@H]1CC#N: 0

C11H10N2O2 (±1 kJ/mol):

N#C[C@@H]1COC(=O)[C@H]1c1ccc(N)cc1: 0
N#C[C@@H]1COC(=O)[C@@H]1c1ccc(N)cc1: 4

C14H16N4OS2 (±1.3 kJ/mol):

O=C(N[C@@H]1CNc2ncsc2C1)[C@@H]1C[C@@H](S)c2[nH]ccc21: 0
O=C(N[C@@H]1CNc2ncsc2C1)[C@H]1C[C@@H](S)c2[nH]ccc21: 6
O=C(N[C@@H]1CNc2ncsc2C1)[C@H]1C[C@H](S)c2[nH]ccc21: 6
O=C(N[C@@H]1CNc2ncsc2C1)[C@@H]1C[C@H](S)c2[nH]ccc21: 4

C8H7N3O5 (±3 kJ/mol):

O=N[C@@H](C[N+](=O)[O-])c1ccc([N+](=O)[O-])cc1: 233
O=N[C@@H](Cc1ccc([N+](=O)[O-])cc1)[N+](=O)[O-]: 239
O=C(NC([N+](=O)[O-])[N+](=O)[O-])c1ccccc1: 0

C7H8O3 (±0.8 kJ/mol):

C=C(/C=C/C(=O)O)C(C)=O: 0
C=C(/C=C\C(=O)O)C(C)=O: 14